Isomers (calculated, isolated molecules, 298.15 K)

C7H9Cl2NS (±0.9 kJ/mol):

isomer	enthalpy above the lowest of these (kJ/mol)
N#CC[C@H]1CSC[C@H](Cl)[C@@H]1Cl	6
N#CC[C@H]1CSC[C@H](Cl)[C@H]1Cl	2
N#CC[C@H]1CSC[C@@H](Cl)[C@@H]1Cl	2
N#CC[C@H]1CSC[C@@H](Cl)[C@H]1Cl	0

C17H31NO2 (±4 kJ/mol):

isomer	enthalpy above the lowest of these (kJ/mol)
CO[C@H]1[C@@H]2CCNC[C@H]2CCC[C@@H]1OC1CCCCC1	136
O=C(O)C1(CNCCCCC2CCCCCCC2)CC1	121
C[C@]1(O[C@H]2CCCCCN2)CC[C@@H]2CCCO[C@H]2CC1	112
O=C(CCCCN1CCCC1)[C@H]1CCC[C@@H](CCO)C1	95
CC(C)[C@H]1COC[C@@H]1[C@@H](C)CC(=O)NC1CCCCC1	7
C[C@H](OC[C@@H]1CCCC[C@H]1C(N)=O)C1CCCCCC1	5
O=C(CC[C@@H]1CC[C@@H](CO)CC1)NC1CCCCCC1	0

C17H18N2O4 (±1.4 kJ/mol):

isomer	enthalpy above the lowest of these (kJ/mol)
NC(=O)COc1cccc2c1[C@H](O)C[C@H]2COc1cccnc1	11
NC(=O)COc1cccc2c1[C@H](O)C[C@@H]2COc1cccnc1	0

C12H21N3O3 (±1.2 kJ/mol):

isomer	enthalpy above the lowest of these (kJ/mol)
C[C@]12C[C@@H](C(N)=O)[C@@H]1[C@H](CCO)CCN2C(N)=O	40
C[C@]12C[C@@H](C(N)=O)[C@H]1[C@@H](CCO)CCN2C(N)=O	16
C[C@]12C[C@H](C(N)=O)[C@H]1[C@H](CCO)CCN2C(N)=O	4
C[C@]12C[C@H](C(N)=O)[C@H]1[C@@H](CCO)CCN2C(N)=O	0

C7H11NO2 (±1.9 kJ/mol):

isomer	enthalpy above the lowest of these (kJ/mol)
C/N=C(\C[C@H]1CO1)[C@@H]1CO1	300
CN(C)CC(=C=O)[C@H]1CO1	257
C=C[C@H]1C(=O)N[C@@H]1COC	136
CC(=O)NCC#CCCO	126
C=CC/C=N/CC(=O)OC	106
C=COCC(=C)NC(C)=O	95
CC(C)/C=N/C(=O)CC=O	52
C=C(C)C(=N)CCC(=O)O	0

C15H18N2 (±3 kJ/mol):

isomer	enthalpy above the lowest of these (kJ/mol)
c1ccc(CCCc2n[nH]c3c2CCC3)cc1	81
c1cc2cc(CNC3CCCC3)ccc2cn1	44
Nc1ccc(C[C@H](N)Cc2ccccc2)cc1	4
Cc1ccc(C[C@H](N)c2ccc(N)cc2)cc1	0

C4H9OPS (±0.7 kJ/mol):

isomer	enthalpy above the lowest of these (kJ/mol)
C=CC[P@H][S@](C)=O	1
C=CC[P@H][S@@](C)=O	0

C14H19NO2 (±3 kJ/mol):

isomer	enthalpy above the lowest of these (kJ/mol)
C=C(C)C/N=C(\Cc1ccc(OC)cc1)OC	191
C=C(C)C/C(=N\Cc1ccc(OC)cc1)OC	191
CC(C)(C)CC(=O)O/N=C/Cc1ccccc1	156
CC(C)(C)/C=N/OC(=O)CCc1ccccc1	151
CN(COc1ccccc1)C(=O)CC1CCC1	136
C=CCCC(=O)N(C)Cc1ccc(OC)cc1	130
C=C(C)CN(C)C(=O)Cc1ccc(OC)cc1	114
COc1ccc(/C=N/C(=O)CC(C)(C)C)cc1	82
CO/C(CCc1ccccc1)=N/CCC(C)=O	82
C=CCCC(=O)O[C@H](C)Cc1ccc(N)cc1	36
C=C(C)CC(=O)O[C@H](C)Cc1ccc(N)cc1	28
CC(=O)CCC(=O)N(C)Cc1ccc(C)cc1	0